**Bond strengths (calculated, gas phase, 298.15 K, from a machine-learned potential, ±0.5 kcal/mol)**

COc1ccc(C#N)cc1S(C)(=O)=O:

| bond | radicals formed | bond dissociation enthalpy (kcal/mol) |
| --- | --- | --- |
| C-O | [CH3] + CS(=O)(=O)c1cc(C#N)ccc1[O] | 67.9 |
| C-S | COc1ccc(C#N)cc1[S](=O)=O + [CH3] | 73.3 |
| C-S | COc1[c]cc(C#N)cc1 + C[S](=O)=O | 79.9 |
| C-H | [CH2]Oc1ccc(C#N)cc1S(C)(=O)=O + [H] | 98.8 |
| C-O | C[O] + CS(=O)(=O)c1[c]ccc(C#N)c1 | 103.5 |
| C-H | [CH2]S(=O)(=O)c1cc(C#N)ccc1OC + [H] | 104.4 |
| C-H | COc1[c]cc(C#N)cc1S(C)(=O)=O + [H] | 113.3 |
| C-H | COc1c[c]c(C#N)cc1S(C)(=O)=O + [H] | 114.5 |
| C-H | COc1ccc(C#N)[c]c1S(C)(=O)=O + [H] | 116.9 |
| C-C | COc1cc[c]cc1S(C)(=O)=O + [C]#N | 134.0 |

CSCNC(=O)CCF:

| bond | radicals formed | bond dissociation enthalpy (kcal/mol) |
| --- | --- | --- |
| C-S | C[S] + [CH2]NC(=O)CCF | 67.8 |
| C-S | [CH3] + O=C(CCF)NC[S] | 75.7 |
| C-C | [CH2]C(=O)NCSC + [CH2]F | 89.1 |
| C-C | CSCN[C]=O + [CH2]CF | 89.3 |
| C-N | [CH2]SC + [NH]C(=O)CCF | 90.4 |
| C-H | CS[CH]NC(=O)CCF + [H] | 92.2 |
| C-H | [CH2]SCNC(=O)CCF + [H] | 95.0 |
| C-H | CSCNC(=O)[CH]CF + [H] | 96.7 |
| C-N | CSC[NH] + O=[C]CCF | 98.7 |
| C-H | CSCNC(=O)C[CH]F + [H] | 100.5 |
| N-H | CSC[N]C(=O)CCF + [H] | 107.7 |
| C-F | [CH2]CC(=O)NCSC + [F] | 113.8 |